## Computed bonds broken and formed (gas phase, 298.15 K, bond dissociation enthalpies in kJ/mol, machine-learned potential, ±1.8 kJ/mol)

CSCC#N + BrBr -> N#CCSCBr + Br; broken C-H in CSCC#N 399.3, Br-Br in BrBr 192.5; formed C-Br in N#CCSCBr 266.5, H-Br in Br 364.7; ΔH 591.8 - 631.2 = -39.4 kJ/mol